## Proton affinities, computed (gas phase, 298.15 K, machine-learned potential, ±2 kJ/mol)

### CC(=Cc1ccc(C)cc1)S(C)(=O)=O

ion formed	atom	proton affinity (kJ/mol)
CC(=Cc1ccc(C)cc1)S(C)(=O)=[OH+]	O	840.9

### CC1(S(=O)(=O)c2ccc(F)s2)CS1

ion formed	atom	proton affinity (kJ/mol)
CC1(S(=O)(=[OH+])c2ccc(F)s2)CS1	O	823.2
CC1(S(=O)(=O)c2ccc(F)s2)C[SH+]1	S	809.5

### OCCCC=CC1CC1

ion formed	atom	proton affinity (kJ/mol)
[OH2+]CCCC=CC1CC1	O	846.0

### CC(=O)NC1CNCCC1(C)C(N)NO

ion formed	atom	proton affinity (kJ/mol)
CC(=O)NC1C[NH2+]CCC1(C)C(N)NO	N	1005.6
CC(=O)NC1CNCCC1(C)C([NH3+])NO	N	987.2
CC(=O)NC1CNCCC1(C)C(N)[NH2+]O	N	974.4